Molecules relaxed and distorted, computed positions (Å). Atoms in the order of the SMILES, hydrogens last

## CC(=O)N[C@@](O)(C#N)CCc1ccccc1

0.454 eV higher:
atom x y z
C1 1.243 -1.230 -2.573
C2 1.752 -1.360 -1.134
O3 2.891 -1.765 -0.913
N4 0.848 -1.030 -0.184
C5 1.254 -1.029 1.207
O6 1.866 -2.225 1.567
C7 2.251 0.109 1.401
N8 2.897 1.057 1.578
C9 0.037 -0.836 2.126
C10 -0.585 0.546 2.136
C11 -1.146 0.973 0.838
C12 -2.312 0.322 0.263
C13 -2.804 0.706 -0.963
C14 -2.144 1.651 -1.721
C15 -1.031 2.312 -1.207
C16 -0.551 1.918 0.057
H17 0.310 -0.716 -2.661
H18 1.188 -2.207 -3.008
H19 2.015 -0.650 -3.197
H20 -0.005 -0.623 -0.456
H21 2.612 -2.361 0.865
H22 -0.656 -1.659 1.808
H23 0.443 -1.054 3.103
H24 -1.381 0.503 2.913
H25 0.116 1.281 2.504
H26 -2.802 -0.427 0.875
H27 -3.667 0.188 -1.387
H28 -2.550 1.939 -2.681
H29 -0.556 3.116 -1.775
H30 0.357 2.459 0.443

Relaxed:
atom x y z
C1 1.256 -1.217 -2.581
C2 1.751 -1.360 -1.169
O3 2.878 -1.759 -0.906
N4 0.863 -1.048 -0.190
C5 1.279 -1.019 1.202
O6 1.895 -2.215 1.563
C7 2.223 0.126 1.396
N8 2.887 1.056 1.572
C9 0.074 -0.843 2.127
C10 -0.580 0.542 2.142
C11 -1.155 0.972 0.817
C12 -2.283 0.335 0.295
C13 -2.780 0.679 -0.957
C14 -2.156 1.673 -1.705
C15 -1.037 2.320 -1.190
C16 -0.541 1.971 0.062
H17 0.296 -0.709 -2.642
H18 1.169 -2.209 -3.020
H19 2.001 -0.665 -3.148
H20 -0.011 -0.610 -0.432
H21 2.582 -2.363 0.892
H22 -0.642 -1.615 1.842
H23 0.434 -1.082 3.126
H24 -1.373 0.515 2.890
H25 0.148 1.281 2.478
H26 -2.775 -0.438 0.874
H27 -3.654 0.176 -1.347
H28 -2.541 1.944 -2.678
H29 -0.550 3.097 -1.763
H30 0.341 2.463 0.450

## C=C[C@@H](O/C=C/S(C)(=O)=O)C(N)=O

Relaxed:
atom x y z
C1 -0.624 -1.366 1.833
C2 -0.480 -0.067 2.080
C3 -0.791 1.024 1.098
O4 -1.261 0.534 -0.155
C5 -0.350 0.142 -1.060
C6 0.973 0.050 -0.896
S7 1.938 -0.388 -2.279
C8 2.522 -2.008 -1.886
O9 3.076 0.481 -2.312
O10 1.074 -0.500 -3.418
C11 -1.844 1.953 1.705
N12 -3.000 2.060 1.022
O13 -1.598 2.525 2.747
H14 -0.402 -2.098 2.595
H15 -0.968 -1.727 0.874
H16 -0.151 0.291 3.046
H17 0.091 1.648 0.930
H18 -0.804 -0.101 -2.011
H19 1.511 0.257 0.015
H20 1.675 -2.684 -1.811
H21 3.080 -1.966 -0.954
H22 3.178 -2.297 -2.704
H23 -3.716 2.659 1.388
H24 -3.129 1.577 0.154

3.324 eV higher:
atom x y z
C1 -0.645 -1.420 1.721
C2 -0.486 -0.109 2.048
C3 -0.773 0.994 1.141
O4 -1.244 0.626 -0.213
C5 -0.228 0.230 -1.048
C6 0.907 -0.041 -0.902
S7 1.913 -0.371 -2.291
C8 2.587 -2.015 -1.900
O9 3.089 0.438 -2.276
O10 1.074 -0.488 -3.454
C11 -1.928 2.039 1.770
N12 -2.962 2.070 0.954
O13 -1.568 2.546 2.758
H14 -0.349 -2.155 2.612
H15 -1.092 -1.749 0.853
H16 -0.080 0.314 2.895
H17 0.152 1.633 0.931
H18 -0.742 -0.108 -1.923
H19 1.488 0.167 0.090
H20 1.634 -2.744 -1.879
H21 3.060 -2.077 -1.009
H22 3.237 -2.275 -2.713
H23 -3.743 2.719 1.428
H24 -3.178 1.651 0.130

## CC/C=C/C(=O)CN

4.599 eV higher:
atom x y z
C1 1.984 -1.943 -1.174
C2 1.428 -2.229 0.204
C3 0.546 -1.111 0.726
C4 -0.038 -0.107 0.148
C5 -1.117 0.930 0.799
O6 -1.442 0.547 1.744
C7 -1.339 2.086 -0.112
N8 -2.296 2.878 0.317
H9 2.493 -0.793 -1.162
H10 2.748 -2.567 -1.516
H11 1.257 -1.737 -1.884
H12 0.771 -3.205 0.230
H13 2.174 -2.187 1.045
H14 -0.103 -1.345 1.587
H15 0.392 0.302 -0.990
H16 -1.745 1.910 -1.259
H17 -0.379 2.554 -0.342
H18 -3.065 2.356 0.672
H19 -2.061 3.236 1.332

Relaxed:
atom x y z
C1 2.027 -1.798 -1.159
C2 1.391 -2.132 0.179
C3 0.375 -1.152 0.669
C4 -0.011 -0.037 0.044
C5 -1.031 0.860 0.642
O6 -1.567 0.634 1.708
C7 -1.371 2.101 -0.167
N8 -2.363 2.982 0.407
H9 2.544 -0.840 -1.122
H10 2.755 -2.559 -1.435
H11 1.280 -1.747 -1.950
H12 0.916 -3.115 0.132
H13 2.164 -2.227 0.948
H14 -0.092 -1.365 1.624
H15 0.407 0.251 -0.914
H16 -1.699 1.773 -1.157
H17 -0.441 2.650 -0.335
H18 -3.221 2.467 0.552
H19 -2.064 3.255 1.335